**Computed bond strengths (isolated molecules, 298.15 K, machine-learned potential, ±2 kJ/mol)**

C#CCC(C)=N:

bond: radicals formed, bond dissociation enthalpy (kJ/mol)
C-C: [C]#C + [CH2]C(C)=N, 484
C-C: C#C[CH2] + C[C]=N, 319
C-C: C#CC[C]=N + [CH3], 381
C-H: [C]#CCC(C)=N + [H], 558
C-H: C#C[CH]C(C)=N + [H], 345
C-H: C#CCC([CH2])=N + [H], 389
N-H: C#CCC(C)=[N] + [H], 380

COc1nc(C#N)cs1:

C-O: [CH3] + N#Cc1csc([O])n1, 262
C-O: C[O] + N#Cc1cs[c]n1, 444
C-C: COc1n[c]cs1 + [C]#N, 559
C-H: [CH2]Oc1nc(C#N)cs1 + [H], 419
C-H: COc1nc(C#N)[c]s1 + [H], 502

C#CCOC(=O)CC(C)C:

C-C: [C]#C + [CH2]OC(=O)CC(C)C, 506
C-O: C#C[CH2] + CC(C)CC([O])=O, 311
C-O: C#CC[O] + CC(C)C[C]=O, 419
C-C: C#CCO[C]=O + [CH2]C(C)C, 396
C-C: C#CCOC([CH2])=O + C[CH]C, 355
C-C: C#CCOC(=O)C[CH]C + [CH3], 374
C-H: [C]#CCOC(=O)CC(C)C + [H], 559
C-H: C#C[CH]OC(=O)CC(C)C + [H], 366
C-H: C#CCOC(=O)[CH]C(C)C + [H], 395
C-H: C#CCOC(=O)C[C](C)C + [H], 406
C-H: C#CCOC(=O)CC([CH2])C + [H], 428

CC(=O)Oc1cccc(C(=O)O)c1:

C-C: [CH3] + O=[C]Oc1cccc(C(=O)O)c1, 395
C-O: C[C]=O + [O]c1cccc(C(=O)O)c1, 323
C-O: CC([O])=O + O=C(O)c1c[c]ccc1, 418
C-C: CC(=O)Oc1c[c]ccc1 + O=[C]O, 447
C-O: CC(=O)Oc1cccc([C]=O)c1 + [OH], 459
C-H: [CH2]C(=O)Oc1cccc(C(=O)O)c1 + [H], 412
C-H: CC(=O)Oc1[c]ccc(C(=O)O)c1 + [H], 476
C-H: CC(=O)Oc1c[c]cc(C(=O)O)c1 + [H], 474
C-H: CC(=O)Oc1cc[c]c(C(=O)O)c1 + [H], 479
O-H: CC(=O)Oc1cccc(C([O])=O)c1 + [H], 459
C-H: CC(=O)Oc1[c]c(C(=O)O)ccc1 + [H], 481

COC(=O)CC(=O)C=CCC(=O)O:

C-O: [CH3] + [O]C(=O)CC(=O)C=CCC(=O)O, 372
C-O: C[O] + O=[C]CC(=O)C=CCC(=O)O, 421
C-C: CO[C]=O + [CH2]C(=O)C=CCC(=O)O, 362
C-C: [CH2]C(=O)OC + O=[C]C=CCC(=O)O, 330
C-C: COC(=O)C[C]=O + [CH]=CCC(=O)O, 410
C-C: [CH]=CC(=O)CC(=O)OC + [CH2]C(=O)O, 408
C-C: [CH2]C=CC(=O)CC(=O)OC + O=[C]O, 315
C-O: COC(=O)CC(=O)C=CC[C]=O + [OH], 458
C-H: [CH2]OC(=O)CC(=O)C=CCC(=O)O + [H], 419
C-H: COC(=O)[CH]C(=O)C=CCC(=O)O + [H], 393
C-H: COC(=O)CC(=O)[C]=CCC(=O)O + [H], 469
C-H: COC(=O)CC(=O)C=[C]CC(=O)O + [H], 456
C-H: COC(=O)CC(=O)C=C[CH]C(=O)O + [H], 343
O-H: COC(=O)CC(=O)C=CCC([O])=O + [H], 462

C[Si](C)(C)c1nnon1:

C-Si: [CH3] + C[Si](C)c1nnon1, 387
C-Si: C[Si](C)C + [c]1nnon1, 492
C-H: [CH2][Si](C)(C)c1nnon1 + [H], 424